**Deprotonation enthalpies of O=C(CCO)SCBr (computed, gas phase, 298.15 K, machine-learned potential, ±0.02 eV)**

ion formed	atom	deprotonation enthalpy (eV)
O=C([CH-]CO)SCBr	C	14.962
O=C(CC[O-])SCBr	O	15.646